**Calculated conformers of N[C@@H]1CN[C@](C=O)(S(N)(=O)=O)[C@@H](B(O)OCO)C1 (isolated molecules, atoms numbered as in the SMILES, hydrogens last, machine-learned potential, ±0.1 kcal/mol)**

conformer: shape | ΔE (kcal/mol)
1: H19-N1-C2-C3 73°; N4-C5-C6-O7 -24°; N4-C5-S8-N9 48°; C5-S8-N9-H26 -129°; C5-C12-B13-O14 28°; N1 on C2 equatorial; C6 on C5 equatorial; S8 on C5 axial; B13 on C12 axial; hydrogen bond O14-H···N4 2.03 Å | 0.00
2: H19-N1-C2-C3 67°; N4-C5-C6-O7 5°; N4-C5-S8-N9 47°; C5-S8-N9-H26 76°; C5-C12-B13-O14 79°; hydrogen bond N4-H···O7 2.10 Å; hydrogen bond O17-H···O10 1.96 Å | 1.79
3: H19-N1-C2-C3 -59°; N4-C5-C6-O7 -173°; N4-C5-S8-N9 -178°; C5-S8-N9-H26 -75°; C5-C12-B13-O14 166°; N1 on C2 equatorial; C6 on C5 equatorial; S8 on C5 axial; B13 on C12 axial; hydrogen bond N9-H···O7 2.28 Å; hydrogen bond O17-H···O14 2.23 Å | 3.25
4: H19-N1-C2-C3 171°; N4-C5-C6-O7 134°; N4-C5-S8-N9 135°; C5-S8-N9-H26 -147°; C5-C12-B13-O14 143°; N1 on C2 axial; C6 on C5 axial; S8 on C5 equatorial; B13 on C12 equatorial; hydrogen bond N9-H···O15 2.10 Å; hydrogen bond O14-H···O17 2.03 Å | 6.72
5: H19-N1-C2-C3 69°; N4-C5-C6-O7 142°; N4-C5-S8-N9 -40°; C5-S8-N9-H26 -135°; C5-C12-B13-O14 -137°; N1 on C2 equatorial; C6 on C5 equatorial; S8 on C5 axial; B13 on C12 axial | 7.78